Geometry (computed, isolated molecules, Å, at the energy minimum)

NC[C@@H]1C(=O)N[C@H]1c1ccc(F)cc1, C10H11FN2O:

Rotational constants (GHz): 1.739, 0.336, 0.302

25
NC[C@@H]1C(=O)N[C@H]1c1ccc(F)cc1 C10H11FN2O
C 0.1721 -1.3440 0.8167
N 0.3836 -1.0373 3.2250
C 1.6729 -1.6637 0.7517
C -0.3818 0.9001 -3.1240
H -1.1807 2.1308 0.4501
C 0.2506 0.3270 -2.0279
C -0.9631 1.7806 -0.5507
H -2.3299 3.1587 -1.5091
N 1.9598 -0.4150 0.2669
H -1.4296 -1.0698 2.2028
C -0.0345 0.7582 -0.7325
O 2.3622 -2.5993 1.0663
H 1.1996 -1.6261 3.3417
C -0.4667 -1.5814 2.1686
C -1.3049 1.9072 -2.9030
F -1.9194 2.4654 -3.9590
C -1.6109 2.3631 -1.6351
H -0.3924 -1.8194 0.0155
H 0.5290 0.7519 1.3403
H -0.1707 0.5808 -4.1336
C 0.6008 0.1123 0.4604
H 2.8427 0.0710 0.2663
H -0.1065 -1.0407 4.1083
H 0.9801 -0.4571 -2.1788
H -0.6621 -2.6532 2.2731

NC[C@@H]1NC(=O)[C@@H]1C(F)F, C5H8F2N2O:

Rotational constants (GHz): 1.480, 1.267, 0.820

18
NC[C@@H]1NC(=O)[C@@H]1C(F)F C5H8F2N2O
F 0.8590 1.7545 -1.8622
F 1.6315 -0.2705 -1.5807
H -0.0843 0.8988 2.9654
H 1.3548 0.1531 3.0180
O -1.1380 -2.3190 -1.7309
N 0.4720 0.1761 2.5274
H 1.4704 -0.1713 0.7390
H 0.3933 0.2218 -3.0474
C -0.9642 -1.3940 -0.9847
C 0.5450 0.4348 -1.9908
H -1.0238 -1.9229 1.1209
C -0.6661 0.1123 -1.1670
H -1.5155 0.6504 -1.5833
H -1.4144 0.7790 0.8017
C -0.6113 0.1656 0.3867
N -0.9590 -1.2563 0.3699
H 0.9700 1.5115 0.9076
C 0.6807 0.4760 1.1106

NC[C@@H]1NC(=O)[C@@H]1C1CC1, C7H12N2O:

Rotational constants (GHz): 2.016, 1.067, 0.815

22
NC[C@@H]1NC(=O)[C@@H]1C1CC1 C7H12N2O
N 0.6749 2.8786 -0.8075
C -0.9910 -0.5591 -0.2752
C -0.7595 0.9463 -0.6105
H 1.0224 0.9916 -1.7892
H -1.8314 -0.9768 -0.8303
H 0.5803 -1.6950 -1.2812
H 1.2946 1.0454 -0.0476
N -1.2725 1.2520 0.7234
H 1.6248 3.2220 -0.7858
H -1.3138 2.1197 1.2316
H 2.2073 -1.7065 0.5840
O -1.7933 -0.5565 2.1418
C -1.4418 -0.0451 1.1087
H 0.2472 3.2602 -1.6411
C 0.1969 -2.6659 0.6558
C 1.1711 -1.5360 0.8338
C 0.6562 1.4166 -0.8473
H -1.4143 1.3207 -1.4018
H -0.6095 -2.7231 1.3712
C 0.1771 -1.5014 -0.2953
H 0.5698 -3.6089 0.2873
H 1.0044 -0.8788 1.6751

NC[C@@H]1NC(=O)[C@H]1C1CC1, C7H12N2O:

Rotational constants (GHz): 2.448, 0.877, 0.735

22
NC[C@@H]1NC(=O)[C@H]1C1CC1 C7H12N2O
H 0.9170 -1.1019 2.3492
C -0.3604 -0.4173 0.7818
N -1.0914 -1.8444 2.5982
H -2.2203 -1.3709 -0.0506
N -1.3547 -0.8758 -0.1877
H -0.6667 0.5008 1.2894
H 0.0470 3.2467 -0.8930
C 0.0057 2.2285 -1.2479
H 1.7197 1.6567 0.0124
H -0.8850 -2.6614 3.1559
C 0.5956 -0.1644 -0.4155
H 1.4575 -0.8345 -0.4080
H 0.3827 -2.3582 1.2275
H 0.8760 1.0246 -2.8874
H 1.9365 2.4112 -2.3400
O -0.7039 -0.9726 -2.4513
C 1.0044 1.2517 -0.6920
C 0.0586 -1.4729 1.7765
H -1.3168 -1.1003 3.2452
C -0.5483 -0.7366 -1.2803
C 1.1327 1.7290 -2.1106
H -0.9859 1.8620 -1.4719

NC[C@@H]1NC(=O)[C@H]1C=O, C5H8N2O2:

Rotational constants (GHz): 2.068, 1.441, 1.014

17
NC[C@@H]1NC(=O)[C@H]1C=O C5H8N2O2
N -0.4690 0.0522 -1.4207
C 0.7902 -2.2067 0.5408
C 0.5502 0.2173 -0.3640
H 0.2599 -3.1104 0.8813
C -0.0773 -1.0026 0.3370
N -0.8415 1.7730 0.9060
O 1.9805 -2.2242 0.3381
H 0.8343 2.3290 -0.3197
O -1.8036 -1.8917 -1.3119
H -0.6464 -0.7656 1.2351
H -0.8558 2.6108 1.4694
H -0.4766 0.3660 -2.3781
C -0.9913 -1.1067 -0.9097
H -1.5058 1.9057 0.1552
H 1.5607 0.0078 -0.7120
C 0.4906 1.5427 0.3632
H 1.2009 1.5033 1.1900

NC[C@@H]1NC(=O)[C@@H]1CF, C5H9FN2O:

Rotational constants (GHz): 2.328, 1.327, 0.907

18
NC[C@@H]1NC(=O)[C@@H]1CF C5H9FN2O
O -2.3629 0.1661 -2.1658
C 0.4824 -0.5024 -0.6216
C -1.4901 0.3283 0.9404
H 1.0072 1.3721 0.2796
C -1.3472 -0.0575 -1.5634
H 2.3267 0.5364 -0.5216
C 1.4577 0.3853 0.1211
H -1.3560 -1.5949 0.0110
N 1.8995 -0.2871 1.3346
H 0.4178 0.2094 -2.7725
H -1.1255 1.3476 0.8216
F -1.0493 -0.1310 2.1810
H -2.5781 0.3389 0.9584
N -0.0235 0.0631 -1.8793
H 2.6735 0.2071 1.7538
C -1.0038 -0.5786 -0.1532
H 0.9199 -1.4934 -0.7395
H 1.1518 -0.3094 2.0156